**Isomers (computed, isolated molecules, 298.15 K)**

C21H31N (±1.3 kJ/mol)

isomer: enthalpy above the lowest of these (kJ/mol)
c1ccc(C[C@@]23CCCCC[C@@H]2C[C@H]2CCCC[C@@H]2N3)cc1: 0
c1ccc(C[C@@]23CCCCC[C@@H]2C[C@H]2CCCC[C@H]2N3)cc1: 26
c1ccc(C[C@@]23CCCCC[C@H]2C[C@@H]2CCCC[C@@H]2N3)cc1: 27
c1ccc(C[C@@]23CCCCC[C@@H]2C[C@@H]2CCCC[C@@H]2N3)cc1: 42

C3H5N3OS (±0.8 kJ/mol)

C[S@@](=O)/C=C/N=[N+]=[N-]: 0
C[S@@](=O)/C=C\N=[N+]=[N-]: 12

C13H24N2O (±1.1 kJ/mol)

C1CC[C@@H]2[C@H]3OCNC[C@@H]3CCC[C@@H]2NC1: 0
C1CC[C@@H]2[C@@H]3OCNC[C@@H]3CCC[C@@H]2NC1: 7
C1CC[C@@H]2[C@@H]3OCNC[C@@H]3CCC[C@H]2NC1: 13
C1CC[C@@H]2[C@@H]3OCNC[C@H]3CCC[C@H]2NC1: 14

C12H14BrF (±3 kJ/mol)

Fc1ccc([C@H]2CC[C@@H](Br)CC2)cc1: 0
C=C(C)CC[C@@H](Br)c1ccc(F)cc1: 77
Fc1ccc(C[C@@H](Br)C2CCC2)cc1: 100
Fc1ccc([C@@H](Br)CC2CCC2)cc1: 108
Fc1ccc([C@@H](Br)CCC2CC2)cc1: 117

C13H13NO (±3 kJ/mol)

C=C[C@@H](CO)c1nccc2ccccc12: 0
c1cnc2ccc(OC3CCC3)cc2c1: 36
O=Cc1cncc(C#CC2CCCC2)c1: 137
c1ccc(Cc2cc(C3CC3)on2)cc1: 151
c1ccc(Cc2cc(C3CC3)no2)cc1: 154

C11H14OS (±1 kJ/mol)

C=C(C)[C@@H](c1ccccc1)[S@@](C)=O: 0
C=C(C)[C@@H](c1ccccc1)[S@](C)=O: 0

C10H12N2O2 (±1 kJ/mol)

CC(=O)N[C@@H](O)/C=C/c1ccncc1: 0
CC(=O)N[C@@H](O)/C=C\c1ccncc1: 9

C7H6 (±1.4 kJ/mol)

C#CC1C=CC=C1: 0
C#C/C=C/C#CC: 91
C#C/C=C/CC#C: 118
C#C[C@H]1[C@H]2C=C[C@@H]12: 186